# Reaction enthalpies from bond strengths (calculated, gas phase, 298.15 K, bond dissociation enthalpies in kcal/mol, ±0.5 kcal/mol)

COC(=O)CCC(Br)CN + hydrogen chloride (Cl) → NCC(Br)CCC(=O)OCCl + hydrogen ([H][H]); broken C-H in COC(=O)CCC(Br)CN 99.6, Cl-H in hydrogen chloride (Cl) 103.0; formed C-Cl in NCC(Br)CCC(=O)OCCl 81.8, H-H in hydrogen ([H][H]) 104.1; ΔH 202.6 - 185.9 = 16.7 kcal/mol